# Effects of one substituent, calculated (isolated molecules, 298.15 K, ±0.6 kcal/mol)

## Bond dissociation enthalpy

substituent: molecule; product; bond dissociation enthalpy (kcal/mol)
- dimethylamino: CN(C)c1ccc2nc(C(F)(F)F)[nH]c2c1; CN(C)c1[c]c2[nH]c(C(F)(F)F)nc2cc1 + [H]; 112.9
- acetyl: CC(=O)c1ccc2nc(C(F)(F)F)[nH]c2c1; CC(=O)c1[c]c2[nH]c(C(F)(F)F)nc2cc1 + [H]; 113.5
- acetamido: CC(=O)Nc1ccc2nc(C(F)(F)F)[nH]c2c1; CC(=O)Nc1[c]c2[nH]c(C(F)(F)F)nc2cc1 + [H]; 114.3
- aminomethyl: NCc1ccc2nc(C(F)(F)F)[nH]c2c1; NCc1[c]c2[nH]c(C(F)(F)F)nc2cc1 + [H]; 114.3
- hydroxy: Oc1ccc2nc(C(F)(F)F)[nH]c2c1; Oc1[c]c2[nH]c(C(F)(F)F)nc2cc1 + [H]; 115.0

- carboxy: CS(=O)(=O)c1ccccc1C(=O)O; CS(=O)(=O)c1c[c]ccc1C(=O)O + [H]; 113.4
- acetyl: CC(=O)c1ccccc1S(C)(=O)=O; CC(=O)c1cc[c]cc1S(C)(=O)=O + [H]; 113.5
- tert-butyl: CC(C)(C)c1ccccc1S(C)(=O)=O; CC(C)(C)c1cc[c]cc1S(C)(=O)=O + [H]; 113.5
- chloro: CS(=O)(=O)c1ccccc1Cl; CS(=O)(=O)c1c[c]ccc1Cl + [H]; 113.9
- acetoxy: CC(=O)Oc1ccccc1S(C)(=O)=O; CC(=O)Oc1cc[c]cc1S(C)(=O)=O + [H]; 113.9

## Deprotonation enthalpy

substituent: molecule; product; deprotonation enthalpy (kcal/mol)
- carboxy: O=C(O)CNC(=O)CBr; O=C(O)CNC(=O)[CH-]Br; 345.0
- trifluoromethyl: O=C(CBr)NCC(F)(F)F; O=C([CH-]Br)NCC(F)(F)F; 357.6
- ethynyl: C#CCNC(=O)CBr; C#CCNC(=O)[CH-]Br; 362.5
- trimethylsilyl: C[Si](C)(C)CNC(=O)CBr; C[Si](C)(C)CNC(=O)[CH-]Br; 365.1
- methyl: CCNC(=O)CBr; CCNC(=O)[CH-]Br; 366.6